Tautomeric equilibria, computed (gas phase, 298.15 K, from a machine-learned potential, ±0.3 kcal/mol):

| tautomer A | tautomer B | ΔH (A to B) (kcal/mol) | ΔG (A to B) (kcal/mol) | B at equilibrium (%) |
| --- | --- | --- | --- | --- |
| CN=c1cc[nH]cc1 | CNc1ccncc1 | -15.0 | -14.9 | >99 |
| CN=c1ccnc[nH]1 | CNc1ccncn1 | -13.0 | -13.5 | >99 |
| CN=c1cc[nH]cn1 | CNc1ccncn1 | -17.3 | -17.1 | >99 |
| CN=c1cc[nH]nc1 | CNc1ccnnc1 | -7.6 | -7.5 | >99 |
| CN=c1ccnn[nH]1 | CNc1ccnnn1 | -9.2 | -9.5 | >99 |
| CN=c1cc[nH]nn1 | CNc1ccnnn1 | -13.4 | -13.1 | >99 |
| CN=c1cc[nH]o1 | CNc1ccno1 | -17.6 | -17.4 | >99 |
| CN=C1CC=NO1 | CNc1ccno1 | -9.5 | -8.9 | >99 |
| CN=C1CC=NS1 | CNc1ccns1 | -11.0 | -10.3 | >99 |
| CN=c1cc[nH]s1 | CNc1ccns1 | -14.0 | -13.7 | >99 |
| CN=c1ccs[nH]1 | CNc1ccsn1 | -20.8 | -20.1 | >99 |
| CNc1cnn[nH]1 | CNc1cn[nH]n1 | -5.7 | -5.7 | >99 |
| CN=c1cn[nH][nH]1 | CNc1cn[nH]n1 | -24.0 | -24.2 | >99 |
| CNc1c[nH]nn1 | CNc1cn[nH]n1 | -3.8 | -3.9 | >99 |